Bond lengths and angles, calculated (isolated molecules, atoms numbered as in the SMILES, hydrogens last)

**C=CCN[C@H](OC)C(=O)O**

bond: length (Å)
C1=C2: 1.331
C2-C3: 1.497
C3-N4: 1.457
N4-C5: 1.436
C5-O6: 1.407
O6-C7: 1.420
C5-C8: 1.539
C8=O9: 1.199
C8-O10: 1.336

angle: value (degrees)
C1-C2-C3: 125.6
C2-C3-N4: 112.4
C3-N4-C5: 114.3
N4-C5-O6: 111.6
N4-C5-C8: 113.8
O6-C5-C8: 106.7
C5-O6-C7: 113.5
C5-C8-O9: 121.2
C5-C8-O10: 116.0
O9-C8-O10: 122.8

**N#CN1CC[C@H](Cc2ccccc2)C1**

bond: length (Å)
N1#C2: 1.164
C2-N3: 1.330
N3-C4: 1.471
C4-C5: 1.519
C5-C6: 1.529
C6-C7: 1.525
C7-C8: 1.504
C8:C9: 1.394
C9:C10: 1.391
C10:C11: 1.390
C11:C12: 1.391
C12:C13: 1.390
C6-C14: 1.530
C14-N3: 1.474
C13:C8: 1.396

angle: value (degrees)
N1-C2-N3: 178.8
C2-N3-C4: 119.5
C2-N3-C14: 119.6
C4-N3-C14: 111.5
N3-C4-C5: 102.0
C4-C5-C6: 102.9
C5-C6-C7: 114.8
C5-C6-C14: 103.1
C7-C6-C14: 113.1
C6-C7-C8: 112.2
C7-C8-C9: 121.0
C7-C8-C13: 120.3
C9-C8-C13: 118.6
C8-C9-C10: 120.8

**carboxymethylcyclobutane (O=C(O)CC1CCC1)**

bond: length (Å)
O1=C2: 1.203
C2-O3: 1.351
C2-C4: 1.503
C4-C5: 1.509
C5-C6: 1.544
C6-C7: 1.545
C7-C8: 1.545
C8-C5: 1.544

angle: value (degrees)
O1-C2-O3: 122.3
O1-C2-C4: 126.0
O3-C2-C4: 111.7
C2-C4-C5: 112.7
C4-C5-C6: 119.0
C4-C5-C8: 118.2
C6-C5-C8: 88.2
C5-C6-C7: 88.2
C6-C7-C8: 88.1
C7-C8-C5: 88.1

**CC(=O)O/C=C(/O)Cc1cccs1**

bond: length (Å)
C1-C2: 1.498
C2=O3: 1.200
C2-O4: 1.357
O4-C5: 1.388
C5=C6: 1.331
C6-O7: 1.368
C6-C8: 1.501
C8-C9: 1.501
C9:C10: 1.369
C10:C11: 1.424
C11:C12: 1.364
C12:S13: 1.713
S13:C9: 1.721

angle: value (degrees)
C1-C2-O3: 126.0
C1-C2-O4: 110.1
O3-C2-O4: 123.8
C2-O4-C5: 116.7
O4-C5-C6: 118.8
C5-C6-O7: 118.3
C5-C6-C8: 125.2
O7-C6-C8: 116.5
C6-C8-C9: 111.5
C8-C9-C10: 127.7
C8-C9-S13: 121.5
C10-C9-S13: 110.7
C9-C10-C11: 113.1
C10-C11-C12: 112.2

**CC(=O)O/C=C(\O)Cc1cccs1**

bond: length (Å)
C1-C2: 1.497
C2=O3: 1.199
C2-O4: 1.360
O4-C5: 1.393
C5=C6: 1.332
C6-O7: 1.363
C6-C8: 1.496
C8-C9: 1.495
C9:C10: 1.367
C10:C11: 1.422
C11:C12: 1.365
C12:S13: 1.711
S13:C9: 1.719

angle: value (degrees)
C1-C2-O3: 126.2
C1-C2-O4: 110.3
O3-C2-O4: 123.5
C2-O4-C5: 116.9
O4-C5-C6: 116.7
C5-C6-O7: 122.8
C5-C6-C8: 125.1
O7-C6-C8: 112.1
C6-C8-C9: 114.2
C8-C9-C10: 128.0
C8-C9-S13: 121.2
C10-C9-S13: 110.7
C9-C10-C11: 113.1
C10-C11-C12: 112.3